Calculated conformers (isolated molecules, atoms numbered as in the SMILES, hydrogens last, ±0.4 kJ/mol)

**C#C[C@H]1[C@@H](N(C)C)COC[C@]1(Br)S(=O)(=O)N(C#C)c1nncs1**

conformer: shape | ΔE (kJ/mol)
1: C3-C4-N5-C6 -176°; C10-C11-S13-O14 40°; C11-S13-N16-C17 -96°; S13-N16-C19-N20 -144°; C2 on C3 axial; N5 on C4 equatorial; Br12 on C11 equatorial; S13 on C11 axial | 0.0
2: C3-C4-N5-C6 -178°; C10-C11-S13-O14 56°; C11-S13-N16-C17 80°; S13-N16-C19-N20 154°; C2 on C3 axial; N5 on C4 equatorial; Br12 on C11 equatorial; S13 on C11 axial | 4.1
3: C3-C4-N5-C6 97°; C10-C11-S13-O14 38°; C11-S13-N16-C17 -94°; S13-N16-C19-N20 -142°; C2 on C3 axial; N5 on C4 equatorial; Br12 on C11 equatorial; S13 on C11 axial | 5.6
4: C3-C4-N5-C6 -175°; C10-C11-S13-O14 -177°; C11-S13-N16-C17 100°; S13-N16-C19-N20 73°; C2 on C3 axial; N5 on C4 equatorial; Br12 on C11 equatorial; S13 on C11 axial | 11.2
5: C3-C4-N5-C6 128°; C10-C11-S13-O14 166°; C11-S13-N16-C17 100°; S13-N16-C19-N20 71°; C2 on C3 equatorial; N5 on C4 axial; Br12 on C11 axial; S13 on C11 equatorial | 25.0

**C#C[C@H]1[C@@H](N(C)C)COC[C@@]1(Br)S(=O)(=O)N(C#C)c1nncs1**

1: C3-C4-N5-C6 -175°; C10-C11-S13-O14 167°; C11-S13-N16-C17 75°; S13-N16-C19-N20 157°; C2 on C3 axial; N5 on C4 equatorial; Br12 on C11 axial; S13 on C11 equatorial | 0.0
2: C3-C4-N5-C6 -53°; C10-C11-S13-O14 160°; C11-S13-N16-C17 -103°; S13-N16-C19-N20 -35°; C2 on C3 axial; N5 on C4 equatorial; Br12 on C11 axial; S13 on C11 equatorial | 2.9
3: C3-C4-N5-C6 -62°; C10-C11-S13-O14 -54°; C11-S13-N16-C17 -77°; S13-N16-C19-N20 -167°; C2 on C3 axial; N5 on C4 equatorial; Br12 on C11 axial; S13 on C11 equatorial | 5.8
4: C3-C4-N5-C6 -174°; C10-C11-S13-O14 67°; C11-S13-N16-C17 -77°; S13-N16-C19-N20 57°; C2 on C3 axial; N5 on C4 equatorial; Br12 on C11 axial; S13 on C11 equatorial | 21.2
5: C3-C4-N5-C6 -61°; C10-C11-S13-O14 25°; C11-S13-N16-C17 -106°; S13-N16-C19-N20 -21° | 29.2

**C=CC[C@H](N)CN(C)C**

1: C1-C2-C3-C4 -113°; C2-C3-C4-N5 -61°; C3-C4-N5-H16 -165°; C3-C4-C6-N7 178°; C4-C6-N7-C8 73° | 0.0
2: C1-C2-C3-C4 -123°; C2-C3-C4-N5 -174°; C3-C4-N5-H16 -169°; C3-C4-C6-N7 179°; C4-C6-N7-C8 74° | 1.2
3: C1-C2-C3-C4 126°; C2-C3-C4-N5 62°; C3-C4-N5-H16 -168°; C3-C4-C6-N7 180°; C4-C6-N7-C8 73° | 1.4
4: C1-C2-C3-C4 -12°; C2-C3-C4-N5 -70°; C3-C4-N5-H16 -172°; C3-C4-C6-N7 179°; C4-C6-N7-C8 75° | 3.0
5: C1-C2-C3-C4 -107°; C2-C3-C4-N5 65°; C3-C4-N5-H16 -167°; C3-C4-C6-N7 -178°; C4-C6-N7-C8 -165° | 3.3

**C[C@](Cl)(CC(=O)O)N(O)c1cccc2nnoc12**

1: C1-C2-C4-C5 -62°; C2-C4-C5-O6 -1°; C4-C5-O7-H24 -180°; C1-C2-N8-O9 -55°; C2-N8-O9-H25 -61° | 0.0
2: C1-C2-C4-C5 -164°; C2-C4-C5-O6 85°; C4-C5-O7-H24 177°; C1-C2-N8-O9 63°; C2-N8-O9-H25 100°; hydrogen bond O9-H···O6 1.98 Å | 3.1
3: C1-C2-C4-C5 -59°; C2-C4-C5-O6 -94°; C4-C5-O7-H24 180°; C1-C2-N8-O9 -47°; C2-N8-O9-H25 123° | 5.1
4: C1-C2-C4-C5 65°; C2-C4-C5-O6 -62°; C4-C5-O7-H24 179°; C1-C2-N8-O9 -52°; C2-N8-O9-H25 -100° | 12.0
5: C1-C2-C4-C5 -52°; C2-C4-C5-O6 29°; C4-C5-O7-H24 -176°; C1-C2-N8-O9 -45°; C2-N8-O9-H25 -104° | 12.0

**CC(=O)N[C@H](CCl)C(=O)NCC(=O)O**

1: C1-C2-N4-C5 -172°; C2-N4-C5-C6 -156°; N4-C5-C6-Cl7 -47°; N4-C5-C8-O9 111°; C5-C8-N10-C11 162°; hydrogen bond N10-H···O3 1.93 Å | 0.0
2: C1-C2-N4-C5 -176°; C2-N4-C5-C6 -79°; N4-C5-C6-Cl7 170°; N4-C5-C8-O9 16°; C5-C8-N10-C11 -175° | 1.4
3: C1-C2-N4-C5 170°; C2-N4-C5-C6 -116°; N4-C5-C6-Cl7 -56°; N4-C5-C8-O9 170°; C5-C8-N10-C11 -177° | 2.5
4: C1-C2-N4-C5 170°; C2-N4-C5-C6 -154°; N4-C5-C6-Cl7 59°; N4-C5-C8-O9 118°; C5-C8-N10-C11 -173°; hydrogen bond N10-H···O3 1.94 Å | 2.6
5: C1-C2-N4-C5 -178°; C2-N4-C5-C6 -74°; N4-C5-C6-Cl7 -67°; N4-C5-C8-O9 3°; C5-C8-N10-C11 -175° | 3.1

**C=CC#C[C@]12CC[C@H](OC)C[C@]1(C(F)F)[C@H](S(C)(=O)=O)C2**

1: C7-C8-O9-C10 167°; C11-C12-C13-F14 -70°; C12-C16-S17-C18 108°; C4 on C5 axial; C21 on C5 equatorial; O9 on C8 equatorial; C13 on C12 axial; C16 on C12 equatorial | 0.0
2: C7-C8-O9-C10 168°; C11-C12-C13-F14 -70°; C12-C16-S17-C18 125°; C4 on C5 axial; C21 on C5 equatorial; O9 on C8 equatorial; C13 on C12 axial; C16 on C12 equatorial | 0.1
3: C7-C8-O9-C10 69°; C11-C12-C13-F14 172°; C12-C16-S17-C18 82°; C4 on C5 axial; C21 on C5 equatorial; O9 on C8 equatorial; C13 on C12 axial; C16 on C12 equatorial | 0.5
4: C7-C8-O9-C10 -78°; C11-C12-C13-F14 172°; C12-C16-S17-C18 108°; C4 on C5 axial; C21 on C5 equatorial; O9 on C8 equatorial; C13 on C12 axial; C16 on C12 equatorial | 4.2